# Computed heats of reaction (gas phase, 298.15 K, ±1.8 to 4 kJ/mol)

reaction: type; reaction enthalpy (kJ/mol)
- O=C(O)C1CCC1C1CCC1 + methanol (CO) -> COC(=O)C1CCC1C1CCC1 + water (O): esterification with methanol; -22
- O=C(O)C1CCC1C1CCC1 + hydrogen ([H][H]) -> CCCCC1CCC1C(=O)O: opening of the four-membered ring with hydrogen; -143
- O=C(O)C1CCC1CO + methane (C) -> CC1CCC1C(=O)O + methanol (CO): exchange of groups with methane; 28
- O=C(O)C1CCC1CO + hydrogen ([H][H]) -> CCC(CO)CC(=O)O: opening of the four-membered ring with hydrogen; -132
- O=C(O)C1CCC1S -> mercaptocyclobutane (SC1CCC1) + carbon dioxide (O=C=O): loss of carbon dioxide; -21
- O=C(O)C1CCC1S + chlorine (ClCl) -> O=C(O)C1(Cl)CCC1S + hydrogen chloride (Cl): chlorination of a saturated carbon; -115
- O=C(O)CC1CCC1c1ccc(Cl)cc1 + chlorine (ClCl) -> O=C(O)CC1CC(Cl)C1c1ccc(Cl)cc1 + hydrogen chloride (Cl): chlorination of a saturated carbon; -132
- O=C(O)CC1CCC1c1ccc(Cl)cc1 + methane (C) -> acetic acid (CC(=O)O) + CC1CCC1c1ccc(Cl)cc1: exchange of groups with methane; 11
- formylcyclobutane (O=CC1CCC1) + methanol (CO) -> COC(O)C1CCC1: addition of methanol to the carbonyl group; -51
- formylcyclobutane (O=CC1CCC1) + hydrogen ([H][H]) -> CCC(C)C=O: opening of the four-membered ring with hydrogen; -149
- O=CC1CCC1C(F)F + hydrogen cyanide (C#N) -> N#CC(O)C1CCC1C(F)F: addition of hydrogen cyanide to the carbonyl group; -59
- O=CC1CCC1C(F)F + methane (C) -> CC1CCC1C=O + FCF: exchange of groups with methane; 38
- O=CC1CCC1c1ccc(C(F)(F)F)cc1 + methylamine (CN) -> CN=CC1CCC1c1ccc(C(F)(F)F)cc1 + water (O): imine formation with methylamine; -27
- O=CC1CCC1c1ccc(C(F)(F)F)cc1 + nitric acid (O[N+](=O)[O-]) -> O=CC1CCC1c1ccc(C(F)(F)F)cc1[N+](=O)[O-] + water (O): nitration of the aromatic ring with nitric acid; -113
- nitrocyclobutane (O=[N+]([O-])C1CCC1) + chlorine (ClCl) -> O=[N+]([O-])C1CC(Cl)C1 + hydrogen chloride (Cl): chlorination of a saturated carbon; -125
- nitrocyclobutane (O=[N+]([O-])C1CCC1) + chlorine (ClCl) -> O=[N+]([O-])C1(Cl)CCC1 + hydrogen chloride (Cl): chlorination of a saturated carbon; -111
- O=[N+]([O-])C1CCC1CO -> C=C1CCC1[N+](=O)[O-] + water (O): loss of water; 49
- O=[N+]([O-])C1CCC1CO + methane (C) -> CC1CCC1[N+](=O)[O-] + methanol (CO): exchange of groups with methane; 27
- O=[N+]([O-])c1ccc(C2CCC2Cl)cc1 + water (O) -> O=[N+]([O-])c1ccc(C2CCC2O)cc1 + hydrogen chloride (Cl): exchange of chlorine for hydroxyl; 20
- O=[N+]([O-])c1ccc(C2CCC2Cl)cc1 + chlorine (ClCl) -> O=[N+]([O-])c1ccc(C2CCC2Cl)cc1Cl + hydrogen chloride (Cl): chlorination of the aromatic ring; -93
- OB(O)C1CCC1F + hydrogen ([H][H]) -> CCC(F)CB(O)O: opening of the four-membered ring with hydrogen; -150
- OB(O)C1CCC1F + chlorine (ClCl) -> OB(O)C1C(F)CC1Cl + hydrogen chloride (Cl): chlorination of a saturated carbon; -126
- OCC1CCC1B(O)O + chlorine (ClCl) -> OCC1(Cl)CCC1B(O)O + hydrogen chloride (Cl): chlorination of a saturated carbon; -141
- OCC1CCC1B(O)O -> O=CC1CCC1B(O)O + hydrogen ([H][H]): loss of hydrogen from the alcohol; 77